**Electron affinities of radicals, computed (isolated molecules, 298.15 K, machine-learned potential, ±0.02 eV)**

radical: anion; electron affinity (eV)
O=C1[CH]C(=O)N(Oc2ccccc2)C(=O)N1: O=c1[cH-]c(=O)n(Oc2ccccc2)c(=O)[nH]1; 3.677
O=C1CC(=O)N(Oc2ccccc2)C(=O)[N]1: O=C1CC(=O)N(Oc2ccccc2)C(=O)[N-]1; 4.528
O=C1[CH]C(=O)N(S)C(=O)N1: O=c1[cH-]c(=O)n(S)c(=O)[nH]1; 3.654
O=C1CC(=O)N([S])C(=O)N1: O=C1CC(=O)N([S-])C(=O)N1; 2.807
O=C1CC(=O)N(S)C(=O)[N]1: O=C1CC(=O)N(S)C(=O)[N-]1; 4.493
O=C1[CH]C(=O)N([N+](=O)[O-])C(=O)N1: O=c1[cH-]c(=O)n([N+](=O)[O-])c(=O)[nH]1; 4.024
O=C1CC(=O)N([N+](=O)[O-])C(=O)[N]1: O=C1CC(=O)N([N+](=O)[O-])C(=O)[N-]1; 4.936
O=C1[CH]C(=O)N([SiH3])C(=O)N1: O=c1[cH-]c(=O)n([SiH3])c(=O)[nH]1; 3.647
O=C1CC(=O)N([SiH3])C(=O)[N]1: O=C1CC(=O)N([SiH3])C(=O)[N-]1; 4.474
O=C1[CH]C(=O)N(c2ccc([N+](=O)[O-])cc2)C(=O)N1: O=c1[cH-]c(=O)n(-c2ccc([N+](=O)[O-])cc2)c(=O)[nH]1; 3.878
O=C1CC(=O)N(c2ccc([N+](=O)[O-])cc2)C(=O)[N]1: O=C1CC(=O)N(c2ccc([N+](=O)[O-])cc2)C(=O)[N-]1; 4.686
O=C1[CH]C(=O)N(c2cccs2)C(=O)N1: O=c1[cH-]c(=O)n(-c2cccs2)c(=O)[nH]1; 3.581
O=C1CC(=O)N(c2cccs2)C(=O)[N]1: O=C1CC(=O)N(c2cccs2)C(=O)[N-]1; 4.437
O=C1[CH]C(=O)N(c2ccncc2)C(=O)N1: O=c1[cH-]c(=O)n(-c2ccncc2)c(=O)[nH]1; 3.721
O=C1CC(=O)N(c2ccncc2)C(=O)[N]1: O=C1CC(=O)N(c2ccncc2)C(=O)[N-]1; 4.552
O=C1[CH]C(=O)NC(=O)N1: O=c1[cH-]c(=O)[nH]c(=O)[nH]1; 3.486
O=C1CC(=O)NC(=O)[N]1: O=C1CC(=O)NC(=O)[N-]1; 4.359